Calculated positions (Å) and forces (kJ/mol/Å, ±0.9), one bond to hydrogen stretched or pressed. Atoms in the order of the SMILES, hydrogens last

molecule                bond     relaxed length (Å)  length (Å)  force on H, away from its neighbour (kJ/mol/Å)  energy above the relaxed shape (kJ/mol)
C=C(CO/C=C\C#CC)C1CCC1  C13–H28  1.087               1.412       -436.2                                          96.4

# C=C(CO/C=C\C#CC)C1CCC1

atom x y z Fx Fy Fz
C1 2.141 -1.332 -2.068 -0.2 2.0 2.7
C2 1.463 -0.307 -1.546 0.6 0.4 3.6
C3 2.158 0.675 -0.646 -1.4 0.6 0.4
O4 1.507 0.805 0.619 3.3 1.2 0.0
C5 1.669 -0.255 1.439 -2.6 0.3 2.2
C6 0.908 -0.440 2.527 -0.3 3.0 -3.0
C7 -0.168 0.413 2.895 -1.9 1.8 2.5
C8 -1.093 1.123 3.217 4.5 -3.8 -0.7
C9 -2.209 1.984 3.591 1.1 2.4 2.0
C10 0.018 -0.037 -1.814 3.2 19.6 9.0
C11 -0.821 -0.985 -2.695 0.2 -2.8 11.0
C12 -2.027 -0.687 -1.779 -11.5 13.7 8.5
C13 -1.027 -0.260 -0.685 -91.8 288.5 198.3
H14 1.679 -2.032 -2.749 -1.0 -2.0 -1.9
H15 3.185 -1.486 -1.831 0.1 0.4 -1.0
H16 2.124 1.676 -1.076 0.2 -1.6 0.9
H17 3.204 0.391 -0.498 -0.2 0.4 -0.8
H18 2.465 -0.944 1.183 0.5 -1.2 0.0
H19 1.135 -1.289 3.154 0.4 -1.1 0.8
H20 -1.852 2.899 4.062 -0.7 -1.3 -0.7
H21 -2.869 1.477 4.292 -0.4 -0.1 0.1
H22 -2.793 2.261 2.715 -0.4 -0.2 -1.3
H23 -0.089 0.988 -2.181 -0.1 -1.6 -1.8
H24 -0.901 -0.760 -3.757 -0.5 2.4 3.0
H25 -0.497 -2.018 -2.571 0.7 -0.3 -0.2
H26 -2.709 -1.504 -1.555 0.2 -0.2 2.8
H27 -2.598 0.164 -2.144 0.8 -1.0 -1.9
H28 -1.350 0.828 0.155 102.6 -339.9 -253.5
H29 -0.736 -1.106 -0.062 -5.7 20.4 19.0